## Calculated conformers of NC(=O)c1ccncc1F (isolated molecules, atoms numbered as in the SMILES, hydrogens last, from a machine-learned potential, ±0.1 kcal/mol)

conformer: shape, ΔE (kcal/mol)
1: H11-N1-C2-O3 179°; N1-C2-C4-C5 -179°, 0.00
2: H11-N1-C2-O3 164°; N1-C2-C4-C5 -45°, 4.18

15
NC(=O)c1ccncc1F conformer 1, 0.00 kcal/mol
N -2.336 0.898 0.675
C -1.460 -0.081 0.991
O -1.679 -0.904 1.859
C -0.169 -0.128 0.216
C 0.728 -1.147 0.532
C 1.934 -1.242 -0.143
N 2.309 -0.394 -1.108
C 1.464 0.583 -1.420
C 0.241 0.737 -0.786
F -0.536 1.765 -1.186
H -2.147 1.579 -0.034
H -3.192 0.932 1.197
H 0.455 -1.846 1.308
H 2.635 -2.029 0.096
H 1.752 1.277 -2.198

15
NC(=O)c1ccncc1F conformer 2, 4.18 kcal/mol
N -0.761 -0.794 2.298
C 0.405 -0.604 1.616
O 1.495 -0.868 2.073
C 0.225 -0.102 0.215
C -0.721 -0.648 -0.651
C -0.802 -0.181 -1.956
N -0.022 0.789 -2.440
C 0.878 1.322 -1.616
C 1.029 0.902 -0.303
F 1.938 1.504 0.459
H -1.604 -0.345 1.993
H -0.679 -1.040 3.269
H -1.367 -1.446 -0.315
H -1.522 -0.602 -2.644
H 1.510 2.112 -1.998